Computed positions (Å) and forces (eV/Å, ±0.009), distorted molecules. Atoms in the order of the SMILES, hydrogens last

OCCc1cc(C(F)(F)F)no1:

Energy above the relaxed shape: 0.334 eV

atom x y z Fx Fy Fz
O1 0.949 1.202 -2.839 0.095 0.080 -0.079
C2 1.691 1.274 -1.650 2.332 0.097 -0.976
C3 0.880 1.622 -0.455 -0.052 0.718 1.209
C4 0.078 0.470 -0.007 -1.902 -0.122 0.992
C5 -0.162 -0.133 1.232 0.688 0.523 -3.101
C6 -1.078 -1.129 0.875 -1.143 -1.174 1.149
C7 -1.703 -2.149 1.841 1.503 -0.382 -0.748
F8 -2.490 -1.559 2.695 -0.517 0.576 0.866
F9 -2.418 -3.068 1.208 0.380 -0.070 0.060
F10 -0.705 -2.775 2.567 -1.067 0.582 -0.865
N11 -1.497 -1.098 -0.355 0.081 0.180 -0.457
O12 -0.797 -0.041 -0.951 0.882 -0.359 1.431
H13 0.317 0.496 -2.746 -0.356 -0.304 -0.061
H14 2.297 0.345 -1.465 -0.686 0.525 -0.123
H15 2.463 2.054 -1.850 -0.657 -0.387 0.286
H16 0.250 2.508 -0.654 0.125 -0.509 -0.033
H17 1.527 1.899 0.395 -0.093 -0.118 -0.397
H18 0.357 0.021 2.131 0.388 0.146 0.846

COCc1ncccc1Br:

Energy above the relaxed shape: 0.289 eV

atom x y z Fx Fy Fz
C1 2.145 -1.231 0.948 -1.141 1.321 0.527
O2 2.046 -1.012 -0.433 -0.334 -0.414 -0.817
C3 1.517 0.249 -0.801 0.313 0.005 2.882
C4 0.081 0.438 -0.399 -0.253 -0.838 -0.690
N5 -0.206 1.202 0.663 0.458 -0.074 -0.408
C6 -1.478 1.349 1.027 0.114 -0.299 -0.485
C7 -2.526 0.720 0.366 -0.920 0.480 0.374
C8 -2.240 -0.073 -0.739 -0.389 -0.763 -0.332
C9 -0.908 -0.254 -1.129 -0.896 1.355 1.509
Br10 -0.555 -1.303 -2.589 0.332 -0.575 -0.781
H11 2.839 -0.486 1.397 -0.530 -0.295 0.000
H12 2.564 -2.198 1.047 0.300 -0.929 0.261
H13 1.118 -1.190 1.452 1.395 0.009 -0.478
H14 2.080 0.979 -0.241 0.249 0.689 0.067
H15 1.694 0.376 -1.815 0.094 0.081 -1.884
H16 -1.637 2.014 1.852 -0.209 0.110 0.333
H17 -3.562 0.918 0.727 0.944 -0.400 -0.530
H18 -3.027 -0.616 -1.296 0.471 0.537 0.451

CC(=O)O[C@@H](COc1ccccc1)P(C)C:

Energy above the relaxed shape: 6.003 eV

atom x y z Fx Fy Fz
C1 0.962 3.606 1.372 7.727 -0.738 -1.926
C2 1.687 2.425 0.502 -9.335 2.378 -0.650
O3 2.717 1.980 0.395 7.340 -1.812 0.478
O4 0.635 1.904 -0.250 -0.506 0.019 -0.518
C5 0.913 0.659 -1.167 3.522 4.808 2.233
C6 1.027 -0.408 -0.201 -3.176 -5.917 -8.189
O7 -0.235 -0.862 0.154 -2.338 0.595 0.107
C8 -0.509 -1.964 0.914 0.250 1.465 -1.028
C9 -1.922 -2.187 1.229 7.102 -1.338 0.601
C10 -2.084 -3.149 2.144 1.385 -3.002 0.954
C11 -0.964 -4.075 2.506 -4.179 3.376 -1.683
C12 0.243 -3.816 1.945 0.885 -8.478 6.980
C13 0.560 -2.752 1.335 -0.490 4.521 -3.585
P14 -0.176 0.725 -2.567 1.443 -1.573 -1.811
C15 -1.793 1.095 -1.977 4.471 3.488 3.771
C16 0.407 2.304 -3.267 -4.497 -2.027 -3.397
H17 1.952 4.048 1.804 -1.911 0.211 -0.753
H18 0.616 3.104 2.164 -2.563 -1.437 2.615
H19 0.459 4.223 0.698 -1.193 0.792 -0.340
H20 2.037 0.929 -1.510 -2.505 -0.952 0.327
H21 1.490 -1.254 -0.993 -0.614 1.312 2.182
H22 1.600 -0.345 0.548 4.618 1.134 5.547
H23 -2.585 -1.540 0.907 -3.237 2.917 -1.501
H24 -3.079 -3.266 2.493 -0.595 -0.606 0.678
H25 -1.246 -4.842 3.138 0.110 -1.562 1.087
H26 1.049 -4.544 2.438 -1.283 1.554 -1.716
H27 1.568 -2.717 1.077 1.336 1.229 -0.827
H28 -2.366 1.211 -2.746 -3.682 0.972 -4.232
H29 -1.675 1.958 -1.275 -0.563 -0.036 -0.987
H30 -2.083 0.395 -1.342 -1.485 -3.618 2.330
H31 -0.401 2.381 -4.230 2.399 0.115 2.288
H32 0.210 3.099 -2.666 -0.417 2.369 1.807
H33 1.373 2.281 -3.621 1.982 -0.161 -0.846

CS/C=C\C=C\SC:

Energy above the relaxed shape: 0.256 eV

atom x y z Fx Fy Fz
C1 3.674 -2.300 -0.143 -0.255 -0.133 -0.308
S2 2.110 -1.772 0.561 -0.381 0.113 0.288
C3 1.958 -0.204 -0.189 2.115 0.914 -0.559
C4 0.836 0.501 -0.376 -0.885 0.019 0.425
C5 -0.483 0.019 0.038 0.896 -0.910 -0.106
C6 -1.581 0.747 -0.116 -1.909 -0.542 0.396
S7 -3.254 0.143 0.194 1.982 -1.373 -0.575
C8 -4.063 1.635 0.493 -1.716 1.027 0.240
H9 3.904 -3.264 0.325 0.036 0.303 -0.244
H10 4.449 -1.570 0.070 0.099 -0.059 0.038
H11 3.530 -2.405 -1.224 0.301 -0.146 0.260
H12 2.955 0.279 -0.473 -1.453 -0.785 0.335
H13 0.873 1.510 -0.795 0.177 -0.353 0.091
H14 -0.540 -1.012 0.430 -0.034 0.655 -0.203
H15 -1.566 1.744 -0.493 0.156 0.648 -0.277
H16 -3.678 2.100 1.386 -0.069 0.278 0.283
H17 -5.144 1.376 0.642 0.933 0.331 -0.055
H18 -4.000 2.327 -0.345 0.007 0.015 -0.027